# Proton affinities of N#CCCC#N (computed, isolated molecules, 298.15 K, ±0.4 kcal/mol)

ion formed: atom, proton affinity (kcal/mol)
N#CCCC#[NH+]: N, 181.5